Proton affinities (calculated, gas phase, 298.15 K, ±0.5 kcal/mol)

C=CC1CCC(C(=O)OC)C1:

ion formed: atom | proton affinity (kcal/mol)
C=CC1CCC(C(=[OH+])OC)C1: O | 208.9

C=CC1CCC(CC#N)C1:

C=CC1CCC(CC#[NH+])C1: N | 192.6

C=CC1CCC(NC(C)=O)C1:

C=CC1CCC(NC(C)=[OH+])C1: O | 220.6

C=CC1CCC(S)C1:

C=CC1CCC([SH2+])C1: S | 194.2